A relaxed molecule, calculated positions (nm). Atoms in the order of the SMILES, hydrogens last

C=C[C@@H](O/C=C\c1ccncc1)C(C)=O

Double bonds: C1=C2, C5=C6, C13=O15
Aromatic bonds: C7:C8, C7:C12, C8:C9, C9:N10, N10:C11, C11:C12

Angles: C1–C2–C3 124°, C2–C3–O4 113°, C2–C3–C13 108°, O4–C3–C13 109°, C3–O4–C5 115°, O4–C5–C6 124°, C5–C6–C7 129°, C6–C7–C8 119°, C6–C7–C12 125°, C8–C7–C12 116°, C7–C8–C9 120°, C8–C9–N10 124°, C9–N10–C11 116°, N10–C11–C12 124°, C7–C12–C11 119°, C3–C13–C14 118°, C3–C13–O15 118°, C14–C13–O15 124°

C3 [C@@H]: H19, O4, C13 clockwise seen from C2
C5=C6 Z: O4 and C7 on the same side

{"atoms": ["C", "C", "C", "O", "C", "C", "C", "C", "C", "N", "C", "C", "C", "C", "O", "H", "H", "H", "H", "H", "H", "H", "H", "H", "H", "H", "H", "H"],
 "positions": [[0.1023, -0.0878, -0.2672], [0.2152, -0.0953, -0.197], [0.2273, -0.0537, -0.0532], [0.1079, 0.004, -0.003], [0.0886, 0.1339, -0.0374], [-0.0251, 0.2007, -0.014], [-0.1488, 0.1519, 0.0459], [-0.2568, 0.24, 0.0585], [-0.3758, 0.1958, 0.1143], [-0.3956, 0.0713, 0.1583], [-0.2925, -0.0127, 0.1463], [-0.1692, 0.0215, 0.0921], [0.2611, -0.1777, 0.0298], [0.1504, -0.2419, 0.1079], [0.374, -0.2207, 0.0257], [0.0995, -0.1204, -0.3701], [0.0114, -0.0484, -0.2242], [0.3059, -0.1353, -0.2403], [0.3107, 0.0161, -0.0409], [0.1729, 0.1826, -0.0848], [-0.0242, 0.3044, -0.0445], [-0.2479, 0.3424, 0.0248], [-0.4595, 0.2636, 0.1243], [-0.3092, -0.1134, 0.1823], [-0.0909, -0.0522, 0.0862], [0.1855, -0.3361, 0.1489], [0.1189, -0.1752, 0.1881], [0.0638, -0.2578, 0.0436]]}